## Conformers of C=CC[C@H]1C[N@@]1C1CCC1, calculated (gas phase, atoms numbered as in the SMILES, hydrogens last, ±0.1 kcal/mol)

{"conformer": "1", "shape": "C1-C2-C3-C4 6°; C2-C3-C4-C5 -154°; C5-N6-C7-C8 -89°", "delta_e_kcal_per_mol": 0.00}
{"conformer": "2", "shape": "C1-C2-C3-C4 117°; C2-C3-C4-C5 91°; C5-N6-C7-C8 154°", "delta_e_kcal_per_mol": 0.31}
{"conformer": "3", "shape": "C1-C2-C3-C4 -118°; C2-C3-C4-C5 -156°; C5-N6-C7-C8 -93°", "delta_e_kcal_per_mol": 0.46}
{"conformer": "4", "shape": "C1-C2-C3-C4 -120°; C2-C3-C4-C5 94°; C5-N6-C7-C8 155°", "delta_e_kcal_per_mol": 0.62}
{"conformer": "5", "shape": "C1-C2-C3-C4 1°; C2-C3-C4-C5 -155°; C5-N6-C7-C8 -89°", "delta_e_kcal_per_mol": 1.20}